## Bond dissociation enthalpies (computed, isolated molecules, 298.15 K, ±0.019 eV)

### O=CCC=CO

bond,radicals formed,bond dissociation enthalpy (eV)
C-C,[CH]=O + [CH2]C=CO,3.003
C-H,O=C[CH]C=CO + [H],3.078
O-H,[O]C=CCC=O + [H],3.659
C-H,O=[C]CC=CO + [H],3.925
C-C,[CH2]C=O + [CH]=CO,4.203
C-H,O=CCC=[C]O + [H],4.782
C-H,O=CC[C]=CO + [H],4.796
C-O,[CH]=CCC=O + [OH],4.843

### O=C(CO)CCCl

bond,radicals formed,bond dissociation enthalpy (eV)
C-H,O=C([CH]O)CCCl + [H],3.485
C-C,[CH2]C(=O)CO + [CH2]Cl,3.567
C-C,O=[C]CCCl + [CH2]O,3.589
C-Cl,[CH2]CC(=O)CO + [Cl],3.647
C-C,O=[C]CO + [CH2]CCl,3.714
C-O,[CH2]C(=O)CCCl + [OH],3.889
C-H,O=C([CH]CCl)CO + [H],4.039
C-H,O=C(CO)C[CH]Cl + [H],4.258
O-H,[O]CC(=O)CCCl + [H],4.684

### C=CCNC(=O)C(N)C(C)C

bond,radicals formed,bond dissociation enthalpy (eV)
C-C,C=CCNC(=O)[CH]N + C[CH]C,3.294
C-H,C=C[CH]NC(=O)C(N)C(C)C + [H],3.391
C-N,[CH2]C=C + CC(C)C(N)C([NH])=O,3.576
C-N,C=CCNC(=O)[CH]C(C)C + [NH2],3.579
C-C,C=CCN[C]=O + CC(C)[CH]N,3.588
C-H,C=CCNC(=O)[C](N)C(C)C + [H],3.712
C-C,C=CCNC(=O)C(N)[CH]C + [CH3],3.801
C-C,[CH]=C + [CH2]NC(=O)C(N)C(C)C,4.018
C-H,C=CCNC(=O)C(N)[C](C)C + [H],4.160
C-N,C=CC[NH] + CC(C)C(N)[C]=O,4.248
N-H,C=CCNC(=O)C([NH])C(C)C + [H],4.328
C-H,[CH2]C(C)C(N)C(=O)NCC=C + [H],4.365
C-H,C=[C]CNC(=O)C(N)C(C)C + [H],4.721
N-H,C=CC[N]C(=O)C(N)C(C)C + [H],4.766
C-H,[CH]=CCNC(=O)C(N)C(C)C + [H],4.811